**Reaction enthalpies from bond strengths (calculated, isolated molecules, 298.15 K, bond dissociation enthalpies in kJ/mol, ±2 kJ/mol)**

C=CCC1CN1CC#N + Cl (hydrogen chloride) → C=CCl (vinyl chloride) + CC1CN1CC#N: ΔH 30.4 kJ/mol
  broken: C-C in C=CCC1CN1CC#N 413.3, Cl-H in Cl (hydrogen chloride) 431.1
  formed: C-Cl in C=CCl (vinyl chloride) 396.0, C-H in CC1CN1CC#N 418.0